Calculated enthalpies of homolysis (isolated molecules, 298.15 K, some bonds left out, ±2 kJ/mol)

**OCN1CC1C(F)(F)F**

bond: radicals formed; enthalpy of homolysis (kJ/mol)
C-O: [OH] (hydroxyl radical) + [CH2]N1CC1C(F)(F)F; 394.3
C-N: [CH2]O + FC(F)(F)C1C[N]1; 341.8
C-C: OCN1[CH]C1 + F[C](F)F; 437.5
C-F: OCN1CC1[C](F)F + [F] (fluorine atom); 528.8
O-H: [O]CN1CC1C(F)(F)F + [H] (hydrogen atom); 435.5
C-H: O[CH]N1CC1C(F)(F)F + [H] (hydrogen atom); 398.7
C-H: OCN1[CH]C1C(F)(F)F + [H] (hydrogen atom); 443.3
C-H: OCN1C[C]1C(F)(F)F + [H] (hydrogen atom); 445.5

**OCN1CC1c1ccccc1**

C-O: [OH] (hydroxyl radical) + [CH2]N1CC1c1ccccc1; 392.2
C-N: [CH2]O + c1ccc(C2C[N]2)cc1; 338.8
C-C: OCN1[CH]C1 + [c]1ccccc1 (phenyl radical); 461.6
O-H: [O]CN1CC1c1ccccc1 + [H] (hydrogen atom); 435.6
C-H: O[CH]N1CC1c1ccccc1 + [H] (hydrogen atom); 398.9
C-H: OCN1[CH]C1c1ccccc1 + [H] (hydrogen atom); 440.5
C-H: OCN1C[C]1c1ccccc1 + [H] (hydrogen atom); 401.1
C-H: OCN1CC1c1[c]cccc1 + [H] (hydrogen atom); 475.8
C-H: OCN1CC1c1c[c]ccc1 + [H] (hydrogen atom); 470.6
C-H: OCN1CC1c1cc[c]cc1 + [H] (hydrogen atom); 472.5

**ON1CC1**

N-O: [OH] (hydroxyl radical) + C1C[N]1; 250.9
O-H: [O]N1CC1 + [H] (hydrogen atom); 363.0
C-H: ON1[CH]C1 + [H] (hydrogen atom); 439.2

**SC1CN1Br**

Br-N: SC1C[N]1 + [Br] (bromine atom); 188.6
S-H: [S]C1CN1Br + [H] (hydrogen atom); 355.4

**SN1CC1**

N-S: [SH] (sulfanyl radical) + C1C[N]1; 239.2
S-H: [S]N1CC1 + [H] (hydrogen atom); 320.6
C-H: SN1[CH]C1 + [H] (hydrogen atom); 433.3

**[SiH3]C1CN1c1ccc(Cl)cc1**

C-Si: [SiH3] + Clc1ccc(N2[CH]C2)cc1; 376.0
C-N: [SiH3]C1C[N]1 + Clc1cc[c]cc1; 392.2
C-Cl: [SiH3]C1CN1c1cc[c]cc1 + [Cl] (chlorine atom); 407.6
Si-H: [SiH2]C1CN1c1ccc(Cl)cc1 + [H] (hydrogen atom); 385.5
C-H: [SiH3][C]1CN1c1ccc(Cl)cc1 + [H] (hydrogen atom); 408.6
C-H: [SiH3]C1[CH]N1c1ccc(Cl)cc1 + [H] (hydrogen atom); 437.3
C-H: [SiH3]C1CN1c1[c]cc(Cl)cc1 + [H] (hydrogen atom); 476.4
C-H: [SiH3]C1CN1c1c[c]c(Cl)cc1 + [H] (hydrogen atom); 478.2

**c1cc(N2CC2)ccn1**

C-N: [c]1ccncc1 + C1C[N]1; 399.4
C-H: [c]1cc(N2CC2)ccn1 + [H] (hydrogen atom); 448.8
C-H: [c]1cnccc1N1CC1 + [H] (hydrogen atom); 477.8
C-H: [CH]1CN1c1ccncc1 + [H] (hydrogen atom); 439.6

**c1ccc(CN2CC2)cc1**

C-C: [c]1ccccc1 (phenyl radical) + [CH2]N1CC1; 411.6
C-N: [CH2]c1ccccc1 (benzyl radical) + C1C[N]1; 279.0
C-H: [c]1ccc(CN2CC2)cc1 + [H] (hydrogen atom); 471.8
C-H: [c]1cccc(CN2CC2)c1 + [H] (hydrogen atom); 470.2
C-H: [c]1ccccc1CN1CC1 + [H] (hydrogen atom); 470.5
C-H: [CH](c1ccccc1)N1CC1 + [H] (hydrogen atom); 350.5
C-H: [CH]1CN1Cc1ccccc1 + [H] (hydrogen atom); 438.2